Conformers of O=Cc1ccc(Oc2ccccc2)[nH]1 (calculated, isolated molecules, atoms numbered as in the SMILES, hydrogens last, ±0.004 eV)

conformer: shape, ΔE (eV)
1: O1-C2-C3-C4 -180°; C5-C6-O7-C8 -9°; C6-O7-C8-C9 -69°, 0.000
2: O1-C2-C3-C4 179°; C5-C6-O7-C8 -110°; C6-O7-C8-C9 -171°, 0.016
3: O1-C2-C3-C4 1°; C5-C6-O7-C8 -94°; C6-O7-C8-C9 1°, 0.184
4: O1-C2-C3-C4 0°; C5-C6-O7-C8 -12°; C6-O7-C8-C9 -64°, 0.184
5: O1-C2-C3-C4 1°; C5-C6-O7-C8 -49°; C6-O7-C8-C9 153°, 0.185